## Deprotonation enthalpies (calculated, gas phase, 298.15 K, machine-learned potential, ±0.5 kcal/mol)

### C#CC(O)C(=O)OCC

ion formed,atom,deprotonation enthalpy (kcal/mol)
C#C[C-](O)C(=O)OCC,C,355.7
C#CC([O-])C(=O)OCC,O,361.6
[C-]#CC(O)C(=O)OCC,C,368.2

### C#CC(O)C(=O)OCC#N

ion formed,atom,deprotonation enthalpy (kcal/mol)
C#C[C-](O)C(=O)OCC#N,C,340.6
C#CC([O-])C(=O)OCC#N,O,347.5
C#CC(O)C(=O)O[CH-]C#N,C,355.5
[C-]#CC(O)C(=O)OCC#N,C,360.9

### C#CC(O)C(=O)OCC(=O)OC

ion formed,atom,deprotonation enthalpy (kcal/mol)
C#C[C-](O)C(=O)OCC(=O)OC,C,348.9
C#CC(O)C(=O)O[CH-]C(=O)OC,C,359.0
C#CC([O-])C(=O)OCC(=O)OC,O,360.1
[C-]#CC(O)C(=O)OCC(=O)OC,C,363.8